## Geometry and vibrations, computed (isolated molecules, Å, at the energy minimum)

### N#Cc1ccc(/C=C/C=C/c2ccco2)cc1, C15H11NO

Frequencies (harmonic, cm-1): 20, 32, 41, 66, 107, 118, 158, 175, 209, 233, 295, 314, 367, 406, 430, 474, 476, 544, 554, 562, 603, 656, 677, 733, 742, 749, 774, 805, 828, 845, 861, 863, 881, 895, 899, 948, 951, 975, 987, 1013, 1033, 1036, 1102, 1130, 1167, 1188, 1196, 1212, 1228, 1245, 1259, 1300, 1310, 1320, 1331, 1340, 1366, 1428, 1442, 1524, 1546, 1594, 1605, 1650, 1671, 1678, 2278, 3146, 3156, 3169, 3176, 3184, 3196, 3210, 3212, 3258, 3270, 3292
Zero-point energy: 5.871 eV
Entropy at 298.15 K (vibrations below 60 cm^-1 counted as 60): 510.2 J/(mol K)
Rotational constants (GHz): 2.977, 0.119, 0.114

28
N#Cc1ccc(/C=C/C=C/c2ccco2)cc1
C -2.543 5.641 1.838
O 1.366 -4.131 -0.679
C -0.667 0.371 0.763
H -3.122 3.419 3.193
H 3.256 -5.921 -2.656
C -1.125 1.736 1.003
H 3.152 -3.249 -3.270
C 0.162 -0.038 -0.218
C 2.705 -5.151 -2.149
H 0.180 -2.136 0.327
C -2.065 4.319 1.557
H 1.790 -1.110 -2.071
C 2.650 -3.760 -2.467
C 1.912 -5.315 -1.062
H 0.560 0.675 -0.932
H -0.904 4.934 -0.142
H -2.293 1.145 2.703
H -1.041 -0.375 1.456
C -1.203 4.101 0.477
C -2.457 3.248 2.360
C 0.566 -1.411 -0.379
C 1.396 -1.824 -1.358
N -2.932 6.708 2.066
C -0.743 2.825 0.207
C 1.825 -3.183 -1.546
H 1.640 -6.169 -0.470
C -1.988 1.975 2.079
H -0.079 2.677 -0.632

### N#Cc1ccc(/C=C/C=C\c2ccco2)cc1, C15H11NO

Frequencies (harmonic, cm-1): 18, 39, 40, 62, 116, 133, 146, 173, 210, 241, 288, 297, 406, 413, 440, 500, 510, 553, 557, 592, 603, 656, 674, 734, 741, 748, 770, 781, 825, 844, 847, 864, 883, 892, 900, 941, 966, 976, 988, 1014, 1034, 1037, 1097, 1108, 1131, 1184, 1196, 1220, 1227, 1242, 1253, 1297, 1313, 1327, 1336, 1351, 1427, 1431, 1445, 1525, 1546, 1589, 1604, 1650, 1664, 1671, 2277, 3143, 3155, 3184, 3184, 3195, 3210, 3211, 3221, 3258, 3270, 3292
Zero-point energy: 5.882 eV
Entropy at 298.15 K (vibrations below 60 cm^-1 counted as 60): 509.5 J/(mol K)
Rotational constants (GHz): 1.290, 0.164, 0.146

28
N#Cc1ccc(/C=C/C=C\c2ccco2)cc1
C 0.560 -0.384 -1.991
C -1.567 -1.042 -2.900
C -1.209 0.520 3.060
C -1.662 0.124 1.849
H 2.671 1.867 5.295
H -1.583 -1.564 -4.983
H -2.719 -0.109 1.777
C -0.810 -0.615 -1.802
H -2.625 -1.223 -2.771
C 0.120 0.891 3.466
H -1.927 0.576 3.868
H 0.154 0.198 0.667
H 3.173 1.312 2.669
C 0.581 1.291 4.689
H -2.542 -0.647 -0.510
H 2.205 -0.392 -3.365
C -1.478 -0.431 -0.517
C 0.376 -1.000 -4.313
C 1.149 -0.573 -3.228
C 0.987 -1.201 -5.593
C 2.267 1.273 3.245
N 1.481 -1.366 -6.628
O 1.154 0.878 2.572
C -0.901 -0.026 0.632
H 1.172 -0.054 -1.164
C 1.978 1.538 4.542
H -0.015 1.392 5.579
C -0.988 -1.234 -4.144

### N#Cc1ccc(/C=C\C=C\c2ccco2)cc1, C15H11NO

Frequencies (harmonic, cm-1): 25, 37, 48, 76, 96, 129, 149, 200, 224, 258, 287, 336, 400, 409, 416, 470, 513, 549, 562, 603, 630, 656, 678, 718, 747, 751, 777, 784, 814, 832, 857, 869, 880, 884, 899, 949, 968, 980, 995, 1016, 1033, 1039, 1091, 1113, 1130, 1188, 1196, 1209, 1221, 1231, 1258, 1296, 1301, 1316, 1327, 1343, 1426, 1432, 1447, 1523, 1545, 1590, 1601, 1654, 1659, 1677, 2278, 3147, 3168, 3170, 3186, 3193, 3200, 3209, 3213, 3258, 3270, 3292
Zero-point energy: 5.883 eV
Entropy at 298.15 K (vibrations below 60 cm^-1 counted as 60): 507.4 J/(mol K)
Rotational constants (GHz): 0.895, 0.193, 0.163

28
N#Cc1ccc(/C=C\C=C\c2ccco2)cc1
H 0.442 -0.458 0.052
H -1.576 -2.803 -0.196
C -2.064 3.351 0.603
H -0.601 3.310 -0.966
H -3.575 3.093 2.107
C -1.266 2.720 -0.352
H 0.703 -3.418 -0.680
H -0.746 0.870 -1.282
C 2.438 -2.178 -0.523
C -1.986 4.771 0.780
C 3.483 -3.013 -0.795
C -1.341 1.346 -0.517
C -2.311 -0.883 0.129
C -2.950 2.599 1.378
H -3.308 -1.289 0.253
C -3.020 1.227 1.202
H 3.407 -4.061 -1.027
H -3.706 0.646 1.803
N -1.923 5.919 0.926
C 4.668 -2.222 -0.705
C -1.309 -1.757 -0.099
C -2.203 0.573 0.271
C 1.020 -2.405 -0.465
H 5.685 -2.540 -0.855
C 0.104 -1.461 -0.170
C 4.257 -0.970 -0.387
O 2.904 -0.921 -0.272
H 4.776 -0.046 -0.213

### C1CC[C@@H](OC[C@@H]2CC[C@H]3NC[C@@H]3C2)COC1, C14H25NO2

Frequencies (harmonic, cm-1): 15, 33, 47, 98, 110, 150, 168, 190, 210, 240, 282, 283, 305, 331, 337, 376, 385, 412, 430, 460, 472, 526, 533, 560, 608, 683, 786, 792, 820, 828, 844, 873, 885, 912, 928, 936, 949, 966, 967, 980, 998, 1020, 1025, 1035, 1047, 1062, 1080, 1098, 1110, 1129, 1142, 1144, 1155, 1166, 1177, 1185, 1188, 1199, 1230, 1239, 1245, 1250, 1256, 1278, 1281, 1292, 1300, 1307, 1310, 1324, 1336, 1340, 1348, 1361, 1368, 1374, 1381, 1392, 1398, 1406, 1412, 1421, 1423, 1440, 1441, 1489, 1490, 1495, 1497, 1501, 1506, 1512, 1519, 1519, 1522, 2938, 2973, 2995, 2999, 3004, 3008, 3009, 3015, 3023, 3027, 3029, 3036, 3037, 3039, 3041, 3069, 3072, 3083, 3085, 3089, 3090, 3099, 3099, 3109, 3511
Zero-point energy: 10.436 eV
Entropy at 298.15 K (vibrations below 60 cm^-1 counted as 60): 527.0 J/(mol K)
Rotational constants (GHz): 1.263, 0.163, 0.159

42
C1CC[C@@H](OC[C@@H]2CC[C@H]3NC[C@@H]3C2)COC1
C 0.998 -0.064 -2.461
H 1.476 0.601 3.231
C 1.426 0.444 -4.752
C 0.558 2.637 -3.755
H 1.450 -0.434 0.316
C 0.861 0.443 0.612
H 0.045 -0.406 -2.876
N -1.967 -2.421 4.463
H -1.008 1.968 -2.444
H -0.521 0.096 4.654
H 1.046 -0.478 -5.206
H 1.384 -0.858 -1.821
C -0.799 -1.829 3.767
C 0.339 1.516 -4.770
C -1.028 -1.036 1.400
H -2.254 -0.471 3.052
H -2.317 -3.488 2.603
C 0.855 -0.265 2.997
C 0.795 1.200 -1.634
H -1.679 -0.681 0.602
H -0.482 -1.908 1.025
H -1.776 -3.298 4.932
C -2.611 -2.566 3.117
C 0.034 2.291 -2.363
H 1.792 1.571 -1.362
C 0.088 -0.717 4.256
H 1.540 -1.070 2.707
O 0.057 0.896 -0.460
H -3.694 -2.464 3.114
H 2.283 0.776 -5.337
O 1.960 0.165 -3.471
H 1.619 2.895 -3.708
H 0.306 1.921 -5.783
H 0.032 3.528 -4.097
H 0.038 3.179 -1.729
H 0.792 -1.026 5.031
C -1.750 -1.368 2.679
C -0.031 0.079 1.781
H -0.641 1.067 -4.591
H 1.566 1.233 0.901
H -0.163 -2.626 3.350
H -0.620 0.968 2.031